Computed conformers (gas phase, atoms numbered as in the SMILES, hydrogens last, ±0.4 kJ/mol):

CC[C@@H](O)Cn1c(S[C@@H]2CCCS2)nc2c1C[C@@H](C)C2:

conformer: shape, relative energy (kJ/mol)
1: C1-C2-C3-O4 60°; C2-C3-O4-H27 53°; C2-C3-C5-N6 -65°; C3-C5-N6-C7 92°; N6-C7-S8-C9 93°, 0.00
2: C1-C2-C3-O4 62°; C2-C3-O4-H27 179°; C2-C3-C5-N6 179°; C3-C5-N6-C7 99°; N6-C7-S8-C9 158°, 1.28
3: C1-C2-C3-O4 64°; C2-C3-O4-H27 -168°; C2-C3-C5-N6 -53°; C3-C5-N6-C7 99°; N6-C7-S8-C9 93°, 1.73
4: C1-C2-C3-O4 64°; C2-C3-O4-H27 -67°; C2-C3-C5-N6 60°; C3-C5-N6-C7 78°; N6-C7-S8-C9 176°, 2.25
5: C1-C2-C3-O4 -51°; C2-C3-O4-H27 -62°; C2-C3-C5-N6 64°; C3-C5-N6-C7 78°; N6-C7-S8-C9 102°, 5.65

CC[C@@H](O)Cn1c(S[C@H]2CCCS2)nc2c1C[C@@H](C)C2:

1: C1-C2-C3-O4 59°; C2-C3-O4-H27 94°; C2-C3-C5-N6 -179°; C3-C5-N6-C7 91°; N6-C7-S8-C9 -145°, 0.00
2: C1-C2-C3-O4 -65°; C2-C3-O4-H27 159°; C2-C3-C5-N6 168°; C3-C5-N6-C7 125°; N6-C7-S8-C9 -113°, 1.41
3: C1-C2-C3-O4 164°; C2-C3-O4-H27 -47°; C2-C3-C5-N6 -63°; C3-C5-N6-C7 99°; N6-C7-S8-C9 110°, 1.74
4: C1-C2-C3-O4 164°; C2-C3-O4-H27 -174°; C2-C3-C5-N6 -56°; C3-C5-N6-C7 108°; N6-C7-S8-C9 98°, 5.69
5: C1-C2-C3-O4 59°; C2-C3-O4-H27 72°; C2-C3-C5-N6 -52°; C3-C5-N6-C7 -89°; N6-C7-S8-C9 -175°, 9.09

CC[C@@H](O)Cn1c(S[C@H]2CCCS2)nc2c1C[C@H](C)C2:

1: C1-C2-C3-O4 61°; C2-C3-O4-H27 54°; C2-C3-C5-N6 63°; C3-C5-N6-C7 -104°; N6-C7-S8-C9 -99°, 0.00
2: C1-C2-C3-O4 163°; C2-C3-O4-H27 60°; C2-C3-C5-N6 -70°; C3-C5-N6-C7 96°; N6-C7-S8-C9 156°, 3.53
3: C1-C2-C3-O4 62°; C2-C3-O4-H27 -52°; C2-C3-C5-N6 -56°; C3-C5-N6-C7 96°; N6-C7-S8-C9 131°, 4.73
4: C1-C2-C3-O4 64°; C2-C3-O4-H27 -167°; C2-C3-C5-N6 65°; C3-C5-N6-C7 79°; N6-C7-S8-C9 150°, 5.15
5: C1-C2-C3-O4 64°; C2-C3-O4-H27 -56°; C2-C3-C5-N6 65°; C3-C5-N6-C7 -104°; N6-C7-S8-C9 -178°, 6.84

OC[C@@H]1C=CCC[C@@H]1Br:

1: H10-O1-C2-C3 -83°; O1-C2-C3-C4 177°, 0.00
2: H10-O1-C2-C3 -165°; O1-C2-C3-C4 -175°, 3.76
3: H10-O1-C2-C3 -65°; O1-C2-C3-C4 -148°, 5.96
4: H10-O1-C2-C3 -55°; O1-C2-C3-C4 58°, 6.93
5: H10-O1-C2-C3 72°; O1-C2-C3-C4 -177°, 8.05

OC[C@@H]1C=CCC[C@H]1Br:

1: H10-O1-C2-C3 -58°; O1-C2-C3-C4 63°, 0.00
2: H10-O1-C2-C3 -55°; O1-C2-C3-C4 60°, 2.90
3: H10-O1-C2-C3 174°; O1-C2-C3-C4 62°, 3.00
4: H10-O1-C2-C3 90°; O1-C2-C3-C4 67°, 4.28
5: H10-O1-C2-C3 -177°; O1-C2-C3-C4 -62°, 4.30